Conformers, calculated (gas phase, atoms numbered as in the SMILES, hydrogens last, ±0.4 kJ/mol)

CN[C@H]1CCCO[C@@H]1O

{"conformer": "1", "shape": "C1-N2-C3-C4 153°; O7-C8-O9-H22 54°; N2 on C3 equatorial; O9 on C8 equatorial", "relative_energy_kj_per_mol": 0.00}
{"conformer": "2", "shape": "C1-N2-C3-C4 70°; O7-C8-O9-H22 -152°; N2 on C3 equatorial; O9 on C8 equatorial; hydrogen bond O9-H···N2 2.19 Å", "relative_energy_kj_per_mol": 2.36}
{"conformer": "3", "shape": "C1-N2-C3-C4 156°; O7-C8-O9-H22 -51°; N2 on C3 equatorial; O9 on C8 equatorial", "relative_energy_kj_per_mol": 3.34}
{"conformer": "4", "shape": "C1-N2-C3-C4 -58°; O7-C8-O9-H22 -48°; N2 on C3 equatorial; O9 on C8 equatorial", "relative_energy_kj_per_mol": 5.61}
{"conformer": "5", "shape": "C1-N2-C3-C4 74°; O7-C8-O9-H22 60°", "relative_energy_kj_per_mol": 8.92}

CN[C@H]1CCCc2ccc(C[C@H]3CCC[C@@H]3NO)cc21

{"conformer": "1", "shape": "C1-N2-C3-C4 59°; C9-C10-C11-C12 164°; C10-C11-C12-C13 -174°; C15-C16-N17-O18 83°; C16-N17-O18-H45 104°; hydrogen bond O18-H···N2 1.96 Å", "relative_energy_kj_per_mol": 0.00}
{"conformer": "2", "shape": "C1-N2-C3-C4 81°; C9-C10-C11-C12 77°; C10-C11-C12-C13 65°; C15-C16-N17-O18 -47°; C16-N17-O18-H45 -125°", "relative_energy_kj_per_mol": 8.84}
{"conformer": "3", "shape": "C1-N2-C3-C4 -60°; C9-C10-C11-C12 113°; C10-C11-C12-C13 178°; C15-C16-N17-O18 72°; C16-N17-O18-H45 -121°", "relative_energy_kj_per_mol": 9.87}
{"conformer": "4", "shape": "C1-N2-C3-C4 171°; C9-C10-C11-C12 -69°; C10-C11-C12-C13 -180°; C15-C16-N17-O18 73°; C16-N17-O18-H45 -123°", "relative_energy_kj_per_mol": 12.76}
{"conformer": "5", "shape": "C1-N2-C3-C4 -59°; C9-C10-C11-C12 -102°; C10-C11-C12-C13 68°; C15-C16-N17-O18 -48°; C16-N17-O18-H45 -123°", "relative_energy_kj_per_mol": 13.46}

CN[C@H]1CCCc2ccc(C[C@@H]3CCC[C@@H]3NO)cc21

{"conformer": "1", "shape": "C1-N2-C3-C4 67°; C9-C10-C11-C12 87°; C10-C11-C12-C13 -149°; C15-C16-N17-O18 161°; C16-N17-O18-H45 137°; hydrogen bond O18-H···N2 2.04 Å", "relative_energy_kj_per_mol": 0.00}
{"conformer": "2", "shape": "C1-N2-C3-C4 58°; C9-C10-C11-C12 60°; C10-C11-C12-C13 173°; C15-C16-N17-O18 72°; C16-N17-O18-H45 -128°", "relative_energy_kj_per_mol": 12.13}
{"conformer": "3", "shape": "C1-N2-C3-C4 56°; C9-C10-C11-C12 -118°; C10-C11-C12-C13 177°; C15-C16-N17-O18 72°; C16-N17-O18-H45 -125°", "relative_energy_kj_per_mol": 14.18}
{"conformer": "4", "shape": "C1-N2-C3-C4 59°; C9-C10-C11-C12 -96°; C10-C11-C12-C13 -172°; C15-C16-N17-O18 -42°; C16-N17-O18-H45 -126°", "relative_energy_kj_per_mol": 18.69}
{"conformer": "5", "shape": "C1-N2-C3-C4 80°; C9-C10-C11-C12 -92°; C10-C11-C12-C13 48°; C15-C16-N17-O18 73°; C16-N17-O18-H45 -123°", "relative_energy_kj_per_mol": 19.95}

CN[C@H]1CCCc2ccccc2C1

{"conformer": "1", "shape": "C1-N2-C3-C4 157°", "relative_energy_kj_per_mol": 0.00}
{"conformer": "2", "shape": "C1-N2-C3-C4 71°", "relative_energy_kj_per_mol": 1.65}
{"conformer": "3", "shape": "C1-N2-C3-C4 165°", "relative_energy_kj_per_mol": 2.53}
{"conformer": "4", "shape": "C1-N2-C3-C4 66°", "relative_energy_kj_per_mol": 4.54}
{"conformer": "5", "shape": "C1-N2-C3-C4 -70°", "relative_energy_kj_per_mol": 7.40}